**Calculated geometry (gas phase, Å, at the energy minimum)**

24
C11H12O
H 0.7538 -2.2265 0.0866
C 1.0674 -0.1684 -0.4408
C -0.9836 1.2851 -0.3145
H -2.0221 -2.1134 -3.3644
H -2.7640 0.2458 0.3119
H -1.5262 0.3804 1.5581
C -1.7752 -1.8490 -2.3663
C 0.8998 1.6184 1.2640
O 3.1671 -1.1207 0.2463
H 3.1095 0.6530 -0.6933
C -1.1569 -1.1943 0.1499
H 1.4740 2.1575 3.3904
C 0.3626 -1.2492 0.3620
H 0.8729 -0.3265 -1.5095
C -1.6905 0.2047 0.4930
H -1.3602 2.2697 -0.0390
H 0.5772 -1.1008 1.4220
H -1.6246 -1.9203 0.8175
C 2.5655 -0.2172 -0.2786
C 1.2021 1.9009 2.3966
H 1.0062 1.9586 -0.7837
C 0.5370 1.2409 -0.1057
H -1.1858 1.1366 -1.3773
C -1.5060 -1.5654 -1.2252

Structure: C#C[C@@H]1CC[C@@H](C#C)[C@@H](C=O)C1

24
C11H12O
C -1.1720 0.5354 -0.1535
H 2.4069 -1.0499 0.3710
H -0.4006 2.0254 4.0154
H -1.9457 1.2821 0.0633
C 1.2961 0.3921 -0.7942
H 2.1597 1.0281 -0.9988
H -1.8373 0.1566 -2.2336
C 0.9790 -1.2708 -2.8613
C 0.0649 1.2967 -0.6350
C 0.3267 -1.1845 0.9253
O -2.2619 -1.4159 -1.0575
H 1.8092 0.3316 1.2864
C -0.8984 -0.2775 1.1202
C -0.7145 0.6217 2.2619
C -0.5403 1.3743 3.1885
H -0.1525 1.8007 -1.5783
C -1.7904 -0.3204 -1.2381
C 1.1365 -0.5175 -1.9327
C 1.5530 -0.3864 0.5043
H 0.3004 2.0665 0.1012
H -1.7690 -0.9063 1.3100
H 0.5273 -1.7219 1.8513
H 0.8398 -1.9368 -3.6765
H 0.0829 -1.9234 0.1606

Structure: C#C[C@@H]1CC[C@@H](C#C)[C@H](C=O)C1

24
C11H12O
C -1.7849 1.8034 0.2231
C 0.7750 1.6812 1.6518
H 2.5594 0.1449 0.3608
C -0.8684 0.6099 0.1123
C -0.4969 -2.3564 -0.3952
C -1.0207 -0.0891 -1.2294
C 0.5984 1.0334 0.3512
H 0.8673 1.7532 -0.4301
H 1.3012 -0.8745 1.0431
H 1.0642 2.6335 3.6893
H -1.7409 2.3473 1.1813
O -2.5214 2.1712 -0.6612
C -0.8244 -3.1999 0.4023
C 1.5280 -0.1820 0.2299
C -0.0987 -1.3089 -1.3407
H -2.0596 -0.3791 -1.3765
C 1.3571 -0.8825 -1.1100
H -0.1889 -1.7208 -2.3477
H 1.6427 -0.2048 -1.9186
H -1.1151 -3.9519 1.0932
C 0.9271 2.1836 2.7373
H -1.1408 -0.0742 0.9252
H 2.0127 -1.7511 -1.1640
H -0.7724 0.6136 -2.0276

Structure: C#C[C@@H]1CC[C@H](C#C)[C@@H](C=O)C1

24
C11H12O
C -0.0097 1.8265 0.1334
C 0.3435 1.1284 -1.1728
H -1.9016 0.0527 0.9966
O -0.8452 -2.4911 2.1428
H -1.2233 -1.8761 -0.4214
C 1.4105 0.4149 1.5964
H 3.5166 -0.3175 2.0086
H 0.6669 2.6614 0.3131
H -0.3229 1.3788 2.2154
H 0.2820 1.8301 -2.0041
C -0.2556 -0.7299 -2.6844
H -0.9098 -0.7986 3.2217
C -0.8732 -1.2895 2.2302
C -0.5390 -1.0462 -0.2547
C 0.0405 0.8598 1.3244
C -0.5903 -0.0608 -1.4280
H 0.3112 -1.7785 -4.6130
C 0.0489 -1.2867 -3.7096
H -1.6139 0.3211 -1.5121
H 0.4642 -1.4717 -0.1854
C 2.5305 0.0241 1.8124
C -0.8794 -0.3466 1.0511
H 1.3718 0.7632 -1.1315
H -1.0229 2.2325 0.0709

Structure: C#C[C@@H]1CC[C@H](C#C)[C@H](C=O)C1

30
C11H16O2S
H -2.1877 0.9767 0.1260
O 1.1008 -0.5184 2.4004
C 0.1434 -0.4834 -1.7849
H -3.1253 -1.0804 -0.8102
H 3.4223 2.3955 0.5684
C 1.8287 -1.5664 3.0512
C 0.4431 0.5692 -0.7229
H -0.1133 1.1202 1.2776
S 2.2446 0.7223 -0.5987
H 0.5558 -1.4441 -1.4739
H 2.3146 -1.0998 3.9003
C -2.4353 1.5712 -3.0345
H -2.2003 -0.2742 1.3570
H 1.1521 -2.3519 3.3775
H 0.6203 -0.1926 -2.7208
H 0.0546 1.5314 -1.0679
C -2.0472 -1.0120 -0.6654
H -1.5278 -1.4637 -2.7017
C 2.3731 2.1115 0.5405
H 2.5628 -1.9869 2.3685
C -1.9567 0.5636 -2.5747
H -1.6822 -1.9899 -0.3546
C -0.2383 0.2596 0.6216
H 2.0547 1.8327 1.5421
O 0.3907 -2.0589 0.9347
C 0.4324 -0.9104 1.3023
C -1.7418 0.0213 0.4121
H -2.8590 2.4492 -3.4548
C -1.3697 -0.6484 -1.9933
H 1.7906 2.9571 0.1782

Structure: C#C[C@@H]1CC[C@@H](C(=O)OC)[C@@H](SC)C1